## Enthalpies of isomers of C7H11NO (calculated, isolated molecules, 298.15 K, ±0.8 kJ/mol)

isomer: ΔH relative to the lowest isomer listed (kJ/mol)
C#CC[C@@H](CN)[C@@H]1CO1: 0.0
C#CC[C@@H](CN)[C@H]1CO1: 0.2